Enthalpies of homolysis, calculated (isolated molecules, 298.15 K, machine-learned potential, ±0.5 kcal/mol)

CCc1ccc(NC(C)=O)s1

| bond | radicals formed | enthalpy of homolysis (kcal/mol) |
| --- | --- | --- |
| C-N | CCc1ccc([NH])s1 + C[C]=O | 73.6 |
| C-C | [CH3] + [CH2]c1ccc(NC(C)=O)s1 | 73.9 |
| C-H | C[CH]c1ccc(NC(C)=O)s1 + [H] | 83.5 |
| N-H | CCc1ccc([N]C(C)=O)s1 + [H] | 83.7 |
| C-C | CCc1ccc(N[C]=O)s1 + [CH3] | 89.6 |
| C-H | [CH2]C(=O)Nc1ccc(CC)s1 + [H] | 98.2 |
| C-H | [CH2]Cc1ccc(NC(C)=O)s1 + [H] | 101.6 |
| C-C | [CH2]C + CC(=O)Nc1cc[c]s1 | 107.0 |
| C-N | CCc1cc[c]s1 + CC([NH])=O | 112.0 |
| C-H | CCc1[c]cc(NC(C)=O)s1 + [H] | 115.2 |
| C-H | CCc1c[c]c(NC(C)=O)s1 + [H] | 115.9 |

CCc1ccc(O)s1

| bond | radicals formed | enthalpy of homolysis (kcal/mol) |
| --- | --- | --- |
| O-H | CCc1ccc([O])s1 + [H] | 68.9 |
| C-C | [CH3] + [CH2]c1ccc(O)s1 | 73.9 |
| C-H | C[CH]c1ccc(O)s1 + [H] | 83.5 |
| C-H | [CH2]Cc1ccc(O)s1 + [H] | 101.6 |
| C-C | [CH2]C + Oc1cc[c]s1 | 107.4 |
| C-O | CCc1cc[c]s1 + [OH] | 110.3 |
| C-H | CCc1[c]cc(O)s1 + [H] | 114.9 |
| C-H | CCc1c[c]c(O)s1 + [H] | 116.2 |

CN(C)c1ccc(Br)s1

| bond | radicals formed | enthalpy of homolysis (kcal/mol) |
| --- | --- | --- |
| C-N | [CH3] + C[N]c1ccc(Br)s1 | 60.8 |
| C-Br | CN(C)c1cc[c]s1 + [Br] | 83.8 |
| C-H | [CH2]N(C)c1ccc(Br)s1 + [H] | 90.7 |
| C-N | C[N]C + Brc1cc[c]s1 | 98.5 |
| C-H | CN(C)c1[c]cc(Br)s1 + [H] | 115.5 |
| C-H | CN(C)c1c[c]c(Br)s1 + [H] | 116.2 |

CN(C)c1ccc(C#N)s1

| bond | radicals formed | enthalpy of homolysis (kcal/mol) |
| --- | --- | --- |
| C-N | [CH3] + C[N]c1ccc(C#N)s1 | 63.4 |
| C-H | [CH2]N(C)c1ccc(C#N)s1 + [H] | 90.6 |
| C-N | C[N]C + N#Cc1cc[c]s1 | 100.7 |
| C-H | CN(C)c1c[c]c(C#N)s1 + [H] | 116.3 |
| C-H | CN(C)c1[c]cc(C#N)s1 + [H] | 116.3 |
| C-C | CN(C)c1cc[c]s1 + [C]#N | 139.2 |